Calculated bond dissociation enthalpies (gas phase, 298.15 K, some bonds left out, ±2 kJ/mol)

BrC(c1c2ncncc2cc2ccnnc12)n1cncn1

bond,radicals formed,bond dissociation enthalpy (kJ/mol)
C-Br,[Br] + [CH](c1c2ncncc2cc2ccnnc12)n1cncn1,194.6
C-N,Br[CH]c1c2ncncc2cc2ccnnc12 + C1=NC=N[N]1,319.4
C-H,Br[C](c1c2ncncc2cc2ccnnc12)n1cncn1 + [H],370.2
C-C,Br[CH]n1cncn1 + [c]1c2ncncc2cc2ccnnc12,423.0
C-H,BrC(c1c2ncn[c]c2cc2ccnnc12)n1cncn1 + [H],440.7
C-H,BrC(c1c2n[c]ncc2cc2ccnnc12)n1cncn1 + [H],457.7
C-H,BrC(c1c2nnc[c]c2cc2cncnc12)n1cncn1 + [H],467.0
C-H,BrC(c1c2ncncc2cc2c[c]nnc12)n1cncn1 + [H],468.2
C-H,BrC(c1c2ncncc2[c]c2ccnnc12)n1cncn1 + [H],475.7
C-H,BrC(c1c2ncncc2cc2ccnnc12)n1[c]ncn1 + [H],494.3
C-H,BrC(c1c2ncncc2cc2ccnnc12)n1cn[c]n1 + [H],495.1

BrC1CCCCCO1

bond,radicals formed,bond dissociation enthalpy (kJ/mol)
C-Br,[Br] + [CH]1CCCCCO1,292.4
C-H,Br[C]1CCCCCO1 + [H],406.2
C-H,BrC1C[CH]CCCO1 + [H],412.7
C-H,BrC1CC[CH]CCO1 + [H],412.9
C-H,BrC1CCC[CH]CO1 + [H],413.2
C-H,BrC1[CH]CCCCO1 + [H],413.8
C-H,BrC1CCCC[CH]O1 + [H],415.2

BrC1CCCN1

bond,radicals formed,bond dissociation enthalpy (kJ/mol)
C-Br,[Br] + [CH]1CCCN1,290.7
C-H,BrC1CC[CH]N1 + [H],385.6
C-H,Br[C]1CCCN1 + [H],401.9
N-H,BrC1CCC[N]1 + [H],405.3
C-H,BrC1C[CH]CN1 + [H],409.7

BrC1CCc2nnccc2C1

bond,radicals formed,bond dissociation enthalpy (kJ/mol)
C-Br,[Br] + [CH]1CCc2nnccc2C1,295.9
C-H,BrC1[CH]c2ccnnc2CC1 + [H],356.5
C-H,BrC1C[CH]c2nnccc2C1 + [H],367.9
C-H,BrC1[CH]Cc2nnccc2C1 + [H],400.7
C-H,Br[C]1CCc2nnccc2C1 + [H],407.9
C-H,BrC1CCc2nn[c]cc2C1 + [H],456.7
C-H,BrC1CCc2nnc[c]c2C1 + [H],464.9

BrC1CNCC2CCCCC12

bond,radicals formed,bond dissociation enthalpy (kJ/mol)
C-Br,[Br] + [CH]1CNCC2CCCCC12,307.1
C-H,BrC1CN[CH]C2CCCCC12 + [H],387.0
C-H,BrC1CNCC2CCCC[C]12 + [H],390.4
N-H,BrC1C[N]CC2CCCCC12 + [H],400.3
C-H,BrC1CNC[C]2CCCCC21 + [H],410.7
C-H,Br[C]1CNCC2CCCCC12 + [H],412.9
C-H,BrC1CNCC2C[CH]CCC12 + [H],414.0
C-H,BrC1CNCC2CC[CH]CC12 + [H],414.4
C-H,BrC1CNCC2[CH]CCCC12 + [H],415.1
C-H,BrC1CNCC2CCC[CH]C12 + [H],416.2

BrC1CNCS1

bond,radicals formed,bond dissociation enthalpy (kJ/mol)
C-Br,[Br] + [CH]1CNCS1,264.2
C-H,BrC1CN[CH]S1 + [H],383.3
C-H,Br[C]1CNCS1 + [H],391.9
N-H,BrC1C[N]CS1 + [H],399.3